Bond dissociation enthalpy by substituent (calculated, gas phase, 298.15 K, machine-learned potential, ±0.02 eV)

| substituent | molecule | product | bond dissociation enthalpy (eV) |
| --- | --- | --- | --- |
| H | CC(=O)C[SiH3] | C[C]=O + [CH2][SiH3] | 3.577 |
| methoxymethyl | COCCC(=O)C[SiH3] | COCC[C]=O + [CH2][SiH3] | 3.642 |
| phenyl | O=C(C[SiH3])Cc1ccccc1 | O=[C]Cc1ccccc1 + [CH2][SiH3] | 3.642 |
| 4-methylphenyl | Cc1ccc(CC(=O)C[SiH3])cc1 | Cc1ccc(C[C]=O)cc1 + [CH2][SiH3] | 3.642 |
| 4-methoxyphenyl | COc1ccc(CC(=O)C[SiH3])cc1 | COc1ccc(C[C]=O)cc1 + [CH2][SiH3] | 3.646 |
| hydroxymethyl | O=C(C[SiH3])CCO | O=[C]CCO + [CH2][SiH3] | 3.652 |

| substituent | molecule | product | bond dissociation enthalpy (eV) |
| --- | --- | --- | --- |
| benzyl | COCCCCCc1ccccc1 | [CH2]OC + [CH2]CCCc1ccccc1 | 3.748 |
| phenyl | COCCCCc1ccccc1 | [CH2]OC + [CH2]CCc1ccccc1 | 3.752 |
| methoxycarbonyl | COCCCCC(=O)OC | [CH2]OC + [CH2]CCC(=O)OC | 3.756 |
| hydroxymethyl | COCCCCCO | [CH2]OC + [CH2]CCCO | 3.764 |
| methoxy | COCCCCOC | [CH2]OC + [CH2]CCOC | 3.765 |
| dimethylamino | COCCCCN(C)C | [CH2]OC + [CH2]CCN(C)C | 3.767 |
| ethynyl | C#CCCCCOC | C#CCC[CH2] + [CH2]OC | 3.770 |
| acetyl | COCCCCC(C)=O | [CH2]OC + [CH2]CCC(C)=O | 3.771 |
| carboxy | COCCCCC(=O)O | [CH2]OC + [CH2]CCC(=O)O | 3.775 |
| acetoxy | COCCCCOC(C)=O | [CH2]OC + [CH2]CCOC(C)=O | 3.780 |
| chloro | COCCCCCl | [CH2]OC + [CH2]CCCl | 3.786 |
| formyl | COCCCCC=O | [CH2]OC + [CH2]CCC=O | 3.799 |

| substituent | molecule | product | bond dissociation enthalpy (eV) |
| --- | --- | --- | --- |
| vinyl | C=CCS(=O)(=O)NCC#N | C=C[CH]S(=O)(=O)NCC#N + [H] | 3.843 |
| cyclopropyl | N#CCNS(=O)(=O)CC1CC1 | N#CCNS(=O)(=O)[CH]C1CC1 + [H] | 4.201 |
| chloro | N#CCNS(=O)(=O)CCl | N#CCNS(=O)(=O)[CH]Cl + [H] | 4.243 |
| carbamoyl | N#CCNS(=O)(=O)CC(N)=O | N#CCNS(=O)(=O)[CH]C(N)=O + [H] | 4.285 |
| bromo | N#CCNS(=O)(=O)CBr | N#CCNS(=O)(=O)[CH]Br + [H] | 4.286 |
| carboxy | N#CCNS(=O)(=O)CC(=O)O | N#CCNS(=O)(=O)[CH]C(=O)O + [H] | 4.290 |
| isopropyl | CC(C)CS(=O)(=O)NCC#N | CC(C)[CH]S(=O)(=O)NCC#N + [H] | 4.297 |
| ethyl | CCCS(=O)(=O)NCC#N | CC[CH]S(=O)(=O)NCC#N + [H] | 4.326 |
| nitro | N#CCNS(=O)(=O)C[N+](=O)[O-] | N#CCNS(=O)(=O)[CH][N+](=O)[O-] + [H] | 4.409 |
| methylsulfonyl | CS(=O)(=O)CS(=O)(=O)NCC#N | CS(=O)(=O)[CH]S(=O)(=O)NCC#N + [H] | 4.499 |
| H | CS(=O)(=O)NCC#N | [CH2]S(=O)(=O)NCC#N + [H] | 4.506 |
| hydroxymethyl | N#CCNS(=O)(=O)CCO | N#CCNS(=O)(=O)[CH]CO + [H] | 4.517 |